Calculated conformers of C=CCOC(=O)OC[S@](C)=O (isolated molecules, atoms numbered as in the SMILES, hydrogens last, machine-learned potential, ±0.1 kcal/mol)

conformer	shape	energy above the lowest (kcal/mol)
1	C1-C2-C3-O4 -116°; C2-C3-O4-C5 -78°; C3-O4-C5-O6 -1°; O4-C5-O7-C8 177°; C5-O7-C8-S9 -90°	0.00
2	C1-C2-C3-O4 117°; C2-C3-O4-C5 -85°; C3-O4-C5-O6 -5°; O4-C5-O7-C8 177°; C5-O7-C8-S9 -91°	0.04
3	C1-C2-C3-O4 -1°; C2-C3-O4-C5 178°; C3-O4-C5-O6 -2°; O4-C5-O7-C8 -168°; C5-O7-C8-S9 94°	0.29
4	C1-C2-C3-O4 -1°; C2-C3-O4-C5 -87°; C3-O4-C5-O6 -8°; O4-C5-O7-C8 -178°; C5-O7-C8-S9 82°	0.62
5	C1-C2-C3-O4 -128°; C2-C3-O4-C5 -178°; C3-O4-C5-O6 -1°; O4-C5-O7-C8 -179°; C5-O7-C8-S9 83°	0.75